**Torsional energies of CO[SiH2]N (computed, isolated molecules, the rest relaxed at each angle, atoms numbered as in the SMILES, hydrogens last, ±0.1 kcal/mol)**

C1-O2-Si3-N4 angle (degrees),torsional energy (kcal/mol)
-150,1.0
-120,1.6
-90,0.6
-60,0.0
-30,1.1
0,2.2
30,1.1
60,0.0
90,0.6
120,1.6
150,1.0
180,0.7